**Computed reaction energies (gas phase, 298.15 K, machine-learned potential, ±0.5 kcal/mol)**

reaction: reaction enthalpy (kcal/mol)
COC(=O)CC=C=O + chlorine, ClCl → O=C=CCC(=O)OCCl + hydrogen chloride, Cl: -28.1
COC(=O)CC=C=O + water, O → methanol, CO + O=C=CCC(=O)O: 5.0
COC(=O)CC=C=O + chlorine, ClCl → COC(=O)C(Cl)C=C=O + hydrogen chloride, Cl: -26.2
COC(=O)CC=C=O + methane, C → ketene, C=C=O + CCC(=O)OC: -0.5
CCC(C)=[N+]=[N-] + water, O → CCC(C)O + nitrogen, N#N: -60.1
CCC(C)=[N+]=[N-] + chlorine, ClCl → CC(CCCl)=[N+]=[N-] + hydrogen chloride, Cl: -28.4
CCC(C)=[N+]=[N-] + chlorine, ClCl → CCC(CCl)=[N+]=[N-] + hydrogen chloride, Cl: -29.1
CCC(C)=[N+]=[N-] + methane, C → ethane, CC + CCC=[N+]=[N-]: 4.3
CC(O)[N+](=O)[O-] → C=C[N+](=O)[O-] + water, O: 17.3
CC(O)[N+](=O)[O-] + methane, C → ethane, CC + O=[N+]([O-])CO: 8.4
CC(O)[N+](=O)[O-] → CC(=O)[N+](=O)[O-] + hydrogen, [H][H]: 21.1
CC(O)[N+](=O)[O-] + chlorine, ClCl → O=[N+]([O-])C(O)CCl + hydrogen chloride, Cl: -25.4